Electron affinities of radicals (calculated, isolated molecules, 298.15 K, ±0.4 kcal/mol):

radical   anion      electron affinity (kcal/mol)
CC[N]CCO  CC[N-]CCO  28.3
CCNCC[O]  CCNCC[O-]  47.0
CC[N]CN   CC[N-]CN   21.3
CCNC[NH]  CCNC[NH-]  22.3